Enthalpies of isomers (calculated, isolated molecules, 298.15 K, machine-learned potential, ±0.009 eV):

**C9H9NO2**

isomer	relative enthalpy (eV)
C#CC[C@H]1COC(=O)[C@@H]1CC#N	0.000
C#CC[C@H]1COC(=O)[C@H]1CC#N	0.045

**C10H20O**

isomer	relative enthalpy (eV)
CO[C@H]1CCC[C@@H]1C(C)(C)C	0.000
CO[C@H]1CCC[C@H]1C(C)(C)C	0.058